## Heats of reaction, calculated (isolated molecules, 298.15 K, ±3 kJ/mol)

| reaction | reaction enthalpy (kJ/mol) | Gibbs energy of reaction (kJ/mol) |
| --- | --- | --- |
| CS(=O)(=O)CCCCC(F)(F)F + methane (C) → CCCCC(F)(F)F + dimethyl sulfone (CS(C)(=O)=O) | 11.9 | -1.4 |
| CS(=O)(=O)CCCCC(F)(F)F + chlorine (ClCl) → CS(=O)(=O)CCC(Cl)CC(F)(F)F + hydrogen chloride (Cl) | -117.6 | -115.4 |
| CS(=O)(=O)CCCCC(F)(F)F + methane (C) → CCCC(F)(F)F + CCS(C)(=O)=O | 8.9 | -6.0 |
| CS(=O)(=O)CCCCC(F)(F)F + chlorine (ClCl) → O=S(=O)(CCl)CCCCC(F)(F)F + hydrogen chloride (Cl) | -93.1 | -92.3 |
| CS(=O)(=O)CCCCC(N)=O + chlorine (ClCl) → CS(=O)(=O)C(Cl)CCCC(N)=O + hydrogen chloride (Cl) | -106.9 | -106.9 |
| CS(=O)(=O)CCCCC(N)=O + methane (C) → CCCCCS(C)(=O)=O + formamide (NC=O) | 42.2 | 24.5 |
| CS(=O)(=O)CCCCC(N)=O + methane (C) → CCC(N)=O + CCCS(C)(=O)=O | 18.0 | -2.3 |
| CS(=O)(=O)CCCCC(N)=O + water (O) → CS(=O)(=O)CCCCC(=O)O + ammonia (N) | 6.0 | 1.5 |
| CS(=O)(=O)CCCCC=O + hydroxylamine (NO) → CS(=O)(=O)CCCCC=NO + water (O) | -48.7 | -46.1 |
| CS(=O)(=O)CCCCC=O + water (O) → CS(=O)(=O)CCCCC(O)O | -33.2 | 16.8 |
| CS(=O)(=O)CCCCC=O + methanol (CO) → COC(O)CCCCS(C)(=O)=O | -47.2 | 6.5 |
| CS(=O)(=O)CCCCC=O + hydrogen peroxide (OO) → CS(=O)(=O)CCCCC(=O)O + water (O) | -370.5 | -369.2 |
| CS(=O)(=O)CCCCCN + chlorine (ClCl) → CS(=O)(=O)CCC(Cl)CCN + hydrogen chloride (Cl) | -133.0 | -125.2 |
| CS(=O)(=O)CCCCCN + methane (C) → CCCCN + CCS(C)(=O)=O | 12.2 | 2.4 |
| CS(=O)(=O)CCCCCN + methane (C) → CCCN + CCCS(C)(=O)=O | 12.1 | 2.4 |
| CS(=O)(=O)CCCCCN + chlorine (ClCl) → CS(=O)(=O)CC(Cl)CCCN + hydrogen chloride (Cl) | -124.9 | -117.3 |
| CS(=O)(=O)CCCCOS(C)(=O)=O + methane (C) → CCCS(C)(=O)=O + CCOS(C)(=O)=O | 17.9 | -0.2 |
| CS(=O)(=O)CCCCOS(C)(=O)=O + chlorine (ClCl) → CS(=O)(=O)CC(Cl)CCOS(C)(=O)=O + hydrogen chloride (Cl) | -117.3 | -112.3 |
| CS(=O)(=O)CCCCOS(C)(=O)=O + water (O) → CS(=O)(=O)CCCCO + CS(=O)(=O)O | 18.4 | 12.2 |
| CS(=O)(=O)CCCCOS(C)(=O)=O + chlorine (ClCl) → CS(=O)(=O)OCCCCS(=O)(=O)CCl + hydrogen chloride (Cl) | -89.9 | -87.7 |
| CS(=O)(=O)OCCCCC=O + water (O) → CS(=O)(=O)O + O=CCCCCO | 27.1 | 16.3 |
| CS(=O)(=O)OCCCCC=O + methylamine (CN) → CN=CCCCCOS(C)(=O)=O + water (O) | -15.9 | -11.0 |
| CS(=O)(=O)OCCCCC=O + chlorine (ClCl) → CS(=O)(=O)OCC(Cl)CCC=O + hydrogen chloride (Cl) | -120.5 | -120.3 |
| CS(=O)(=O)OCCCCC=O + methane (C) → CCCC=O + CCOS(C)(=O)=O | 17.0 | 0.3 |